**Isomers (calculated, gas phase, 298.15 K)**

**C8H8N2O (±0.009 eV)**

isomer	enthalpy above the lowest of these (eV)
N#CCC/N=C\c1ccco1	0.090
N#CCC/N=C/c1ccco1	0.000

**C21H33P (±0.014 eV)**

isomer	enthalpy above the lowest of these (eV)
C[C@@H](c1ccccc1P(C)C)[C@H]1CCC[C@@H]2CCCCC[C@@H]21	0.186
C[C@@H](c1ccccc1P(C)C)[C@H]1CCC[C@@H]2CCCCC[C@H]21	0.137
C[C@@H](c1ccccc1P(C)C)[C@@H]1CCC[C@H]2CCCCC[C@H]21	0.049
C[C@@H](c1ccccc1P(C)C)[C@@H]1CCC[C@@H]2CCCCC[C@@H]21	0.000

**C7H9N3 (±0.02 eV)**

isomer	enthalpy above the lowest of these (eV)
C1C[C@@H]2c3nn[nH]c3C[C@H]12	1.338
N/N=C/c1ccc(N)cc1	0.249
C=Cc1ccnc(CN)n1	0.000